# Vibrations, calculated (gas phase, harmonic)

## COC(=O)/C=C(/c1ccccc1)C1CC1, C13H14O2

Vibrational wavenumbers, cm⁻¹: 16, 41, 64, 70, 79, 139, 151, 166, 218, 259, 265, 296, 314, 366, 408, 422, 537, 620, 628, 683, 713, 729, 736, 754, 784, 795, 843, 863, 886, 894, 915, 934, 950, 990, 1002, 1008, 1018, 1050, 1054, 1063, 1085, 1096, 1151, 1158, 1174, 1185, 1198, 1209, 1212, 1223, 1227, 1309, 1320, 1352, 1352, 1432, 1470, 1476, 1477, 1496, 1509, 1509, 1530, 1624, 1648, 1678, 1767, 3063, 3144, 3150, 3154, 3177, 3178, 3180, 3190, 3196, 3198, 3209, 3235, 3239, 3252
Zero-point energy: 150.3 kcal/mol
Entropy at 298.15 K (vibrations below 60 cm^-1 counted as 60): 502.3 J/(mol K)
Rotational constants (GHz): 1.041, 0.341, 0.289

## COC(=O)/C=C(\c1ccccc1)C1CC1, C13H14O2

Vibrational wavenumbers, cm⁻¹: 19, 47, 58, 63, 103, 123, 154, 168, 203, 235, 268, 322, 323, 370, 408, 431, 515, 620, 632, 681, 708, 716, 741, 747, 782, 798, 840, 861, 877, 881, 914, 932, 935, 988, 1005, 1016, 1023, 1050, 1058, 1083, 1086, 1097, 1134, 1158, 1173, 1185, 1198, 1209, 1211, 1221, 1241, 1309, 1330, 1353, 1393, 1406, 1469, 1477, 1478, 1495, 1508, 1510, 1531, 1624, 1646, 1675, 1762, 3062, 3143, 3151, 3153, 3171, 3176, 3176, 3179, 3187, 3189, 3197, 3208, 3239, 3251
Zero-point energy: 150.2 kcal/mol
Entropy at 298.15 K (vibrations below 60 cm^-1 counted as 60): 501.3 J/(mol K)
Rotational constants (GHz): 0.735, 0.549, 0.363